Electron affinities of radicals (computed, gas phase, 298.15 K, machine-learned potential, ±0.6 kcal/mol)

| radical | anion | electron affinity (kcal/mol) |
| --- | --- | --- |
| [NH]C(Cc1ccccc1)C(=O)OCF | [NH-]C(Cc1ccccc1)C(=O)OCF | 37.8 |
| N[C](Cc1ccccc1)C(=O)OCF | N[C-](Cc1ccccc1)C(=O)OCF | 33.9 |